**Conformers of COCCO/C=C/P(C)C, calculated (gas phase, atoms numbered as in the SMILES, hydrogens last, machine-learned potential, ±0.1 kcal/mol)**

conformer: shape | ΔE (kcal/mol)
1: C1-O2-C3-C4 -177°; O2-C3-C4-O5 73°; C3-C4-O5-C6 -179°; C4-O5-C6-C7 0°; C6-C7-P8-C9 130° | 0.00
2: C1-O2-C3-C4 86°; O2-C3-C4-O5 -74°; C3-C4-O5-C6 -180°; C4-O5-C6-C7 0°; C6-C7-P8-C9 130° | 0.49
3: C1-O2-C3-C4 178°; O2-C3-C4-O5 174°; C3-C4-O5-C6 -82°; C4-O5-C6-C7 0°; C6-C7-P8-C9 -130° | 0.86
4: C1-O2-C3-C4 -176°; O2-C3-C4-O5 73°; C3-C4-O5-C6 -180°; C4-O5-C6-C7 0°; C6-C7-P8-C9 -52° | 3.34